# Geometry (calculated, isolated molecules, Å, at the energy minimum)

30
C10H13N5OS
C 1.4960 -3.3101 0.3695
N -1.9759 1.1771 0.8988
H -0.5187 -2.6013 0.2947
H -1.5315 -0.7920 1.2834
H 1.7730 -0.8261 -0.0700
C 0.4648 -2.2524 0.6127
H 1.2589 -3.7551 -1.7786
N 0.7901 -1.0561 -0.1521
C -1.5966 2.3015 0.2941
H -2.4235 3.8236 1.5241
H 0.4039 -2.0511 1.6889
H 2.4999 2.7506 -1.9296
C -2.5017 3.4964 0.4861
S 3.0192 -5.0277 -0.6380
H -4.2009 2.4396 0.7351
H -2.1545 4.3204 -0.1364
C -0.4368 2.3883 -0.4770
H 2.3915 -3.5071 2.3879
O 1.6821 2.3397 -2.2199
N 3.2454 -4.7386 0.9621
C -1.1939 0.0983 0.7698
C -0.0179 0.0774 0.0315
N -3.9106 3.2510 0.2025
H -4.0166 2.9940 -0.7711
C 1.7536 -3.9187 -0.8348
H -0.1694 3.3059 -0.9775
H 1.5787 0.3999 -1.9364
C 0.3540 1.2636 -0.6222
N 1.5553 1.2285 -1.3501
C 2.3821 -3.8196 1.3522

Structure: NCc1cc(NO)c(NCc2cnsc2)cn1